# Calculated enthalpies of isomers (gas phase, 298.15 K)

## C10H12N4O (±1 kJ/mol)

isomer: ΔH relative to the lowest isomer listed (kJ/mol)
- NC(=O)[C@H]1CCC[C@H]2c3nncnc3[C@H]21: 0.4
- NC(=O)[C@H]1CCC[C@@H]2c3nncnc3[C@@H]12: 57.5
- NC(=O)[C@H]1CCC[C@H]2c3nncnc3[C@@H]21: 41.1
- NC(=O)[C@H]1CCC[C@@H]2c3nncnc3[C@H]12: 0.0

## C2H4N2O3 (±0.7 kJ/mol)

- C/C(=N\O)[N+](=O)[O-]: 0.0
- C/C(=N/O)[N+](=O)[O-]: 6.2

## C14H26OS (±1.1 kJ/mol)

- CCOC(C)(C)[C@H]1CCS[C@@H]2CCCC[C@@H]21: 0.0
- CCOC(C)(C)[C@H]1CCS[C@H]2CCCC[C@@H]12: 14.9
- CCOC(C)(C)[C@H]1CCS[C@H]2CCCC[C@H]12: 20.6
- CCOC(C)(C)[C@H]1CCS[C@@H]2CCCC[C@H]21: 12.5

## C15H13ClO (±1.1 kJ/mol)

- Cc1ccc([C@H]2O[C@H]2c2ccc(Cl)cc2)cc1: 6.7
- Cc1ccc([C@H]2O[C@@H]2c2ccc(Cl)cc2)cc1: 0.0

## C15H12N2O (±1.2 kJ/mol)

- N#Cc1ccc([C@H]2C[N@]2Oc2ccccc2)cc1: 0.0
- N#Cc1ccc([C@H]2C[N@@]2Oc2ccccc2)cc1: 8.4

## C7H8O (±1.5 kJ/mol)

- C#CCC=C=COC: 222.6
- C=C/C=C(\C=C)C=O: 0.0
- C#C[C@H]1C=C(OC)C1: 176.0
- C=CCC=C=CC=O: 72.1
- C=C(C)C=C=CC=O: 42.1

## C5H8FNOS (±0.8 kJ/mol)

- CS[C@H]1C(=O)N[C@@H]1CF: 0.0
- CS[C@H]1C(=O)N[C@H]1CF: 4.4

## C10H15NO2 (±1 kJ/mol)

- NC(=O)[C@H]1CCC(=O)[C@@H](C2CC2)C1: 0.6
- NC(=O)[C@H]1CCC(=O)[C@H](C2CC2)C1: 0.0